Reaction enthalpies from bond strengths (computed, isolated molecules, 298.15 K, bond dissociation enthalpies in kJ/mol, from a machine-learned potential, ±2 kJ/mol)

C#CCOC(=O)C(N)F + ammonia (N) -> hydrazine (NN) + C#CCOC(=O)CF
Broken: N-C in C#CCOC(=O)C(N)F 371.4, N-H in ammonia (N) 448.6
Formed: N-N in hydrazine (NN) 273.5, C-H in C#CCOC(=O)CF 391.5
ΔH = 820.0 - 665.0 = 155.0 kJ/mol